**Proton affinities (calculated, gas phase, 298.15 K, ±0.7 kcal/mol)**

**NNc1cc(C(=O)Nc2cccc(F)c2)ccn1**

{"ion_formed": "NNc1cc(C(=O)Nc2cccc(F)c2)cc[nH+]1", "atom": "N", "proton_affinity_kcal_per_mol": 230.2}
{"ion_formed": "[NH3+]Nc1cc(C(=O)Nc2cccc(F)c2)ccn1", "atom": "N", "proton_affinity_kcal_per_mol": 214.6}
{"ion_formed": "NNc1cc(C(=[OH+])Nc2cccc(F)c2)ccn1", "atom": "O", "proton_affinity_kcal_per_mol": 213.8}
{"ion_formed": "N[NH2+]c1cc(C(=O)Nc2cccc(F)c2)ccn1", "atom": "N", "proton_affinity_kcal_per_mol": 208.1}

**NNc1cc(C(F)F)cnc1C(O)N=Nc1cccnn1**

{"ion_formed": "NNc1cc(C(F)F)c[nH+]c1C(O)N=Nc1cccnn1", "atom": "N", "proton_affinity_kcal_per_mol": 232.6}
{"ion_formed": "[NH3+]Nc1cc(C(F)F)cnc1C(O)N=Nc1cccnn1", "atom": "N", "proton_affinity_kcal_per_mol": 225.6}
{"ion_formed": "NNc1cc(C(F)F)cnc1C(O)N=Nc1cccn[nH+]1", "atom": "N", "proton_affinity_kcal_per_mol": 223.6}
{"ion_formed": "N[NH2+]c1cc(C(F)F)cnc1C(O)N=Nc1cccnn1", "atom": "N", "proton_affinity_kcal_per_mol": 220.2}
{"ion_formed": "NNc1cc(C(F)F)cnc1C(O)N=Nc1ccc[nH+]n1", "atom": "N", "proton_affinity_kcal_per_mol": 217.6}

**NNc1cc(C=O)ccc1N**

{"ion_formed": "NNc1cc(C=[OH+])ccc1N", "atom": "O", "proton_affinity_kcal_per_mol": 218.3}
{"ion_formed": "NNc1cc(C=O)ccc1[NH3+]", "atom": "N", "proton_affinity_kcal_per_mol": 216.6}
{"ion_formed": "Nc1ccc(C=O)cc1N[NH3+]", "atom": "N", "proton_affinity_kcal_per_mol": 214.6}
{"ion_formed": "N[NH2+]c1cc(C=O)ccc1N", "atom": "N", "proton_affinity_kcal_per_mol": 210.9}